Enthalpies of isomers (computed, isolated molecules, 298.15 K):

C15H24N8O (±1.4 kJ/mol):

isomer: ΔH relative to the lowest isomer listed (kJ/mol)
N[C@@H]1CCC[C@]1(CCCn1cnnc1NO)NCc1cccnn1: 9.4
N[C@@H]1CCC[C@@]1(CCCn1cnnc1NO)NCc1cccnn1: 0.0

C18H30 (±1.2 kJ/mol):

C=C[C@@]12CCCCC[C@]13CCCCC[C@H]3CCC2: 26.5
C=C[C@@]12CCCCC[C@@]13CCCCC[C@H]3CCC2: 9.6
C=C[C@@]12CCCCC[C@]13CCCCC[C@@H]3CCC2: 4.9
C=C[C@@]12CCCCC[C@@]13CCCCC[C@@H]3CCC2: 0.0

C15H22N2O3 (±4 kJ/mol):

COC(=O)c1cc2c([nH]1)CCN[C@@H]([C@H](O)C1CCC1)C2: 121.5
CC(C)(COc1ccccc1)N1CCCN(C(=O)O)C1: 51.3
COc1cccc(N(CCO)C(=O)C2CCCCC2)n1: 48.2
O=C(O)NCN(CCO)c1cccc2c1CCCCC2: 0.0

C20H25NO (±1.3 kJ/mol):

C(#CC1(Oc2ccccn2)CCCC1)[C@@H]1CCC[C@@H]2CC[C@H]21: 20.5
C(#CC1(Oc2ccccn2)CCCC1)[C@@H]1CCC[C@H]2CC[C@@H]21: 15.9
C(#CC1(Oc2ccccn2)CCCC1)[C@@H]1CCC[C@H]2CC[C@H]21: 0.5
C(#CC1(Oc2ccccn2)CCCC1)[C@@H]1CCC[C@@H]2CC[C@@H]21: 0.0